Isomers (calculated, isolated molecules, 298.15 K):

**C9H7N7O3 (±1.2 kJ/mol)**

| isomer | ΔH relative to the lowest isomer listed (kJ/mol) |
| --- | --- |
| O=C(N/C=N/O)c1nc(/C=N\O)c2ccnnc2n1 | 20.0 |
| O=C(N/C=N/O)c1nc(/C=N/O)c2ccnnc2n1 | 12.5 |
| O=C(N/C=N\O)c1nc(/C=N\O)c2ccnnc2n1 | 15.9 |
| O=C(N/C=N\O)c1nc(/C=N/O)c2ccnnc2n1 | 0.0 |

**C5H8ClNO2 (±1.7 kJ/mol)**

| isomer | ΔH relative to the lowest isomer listed (kJ/mol) |
| --- | --- |
| CN(CCl)C(=O)CC=O | 24.5 |
| NC/C=C/C(=O)OCCl | 60.3 |
| O=C(O)C/C=N/CCCl | 0.0 |

**C11H12O2 (±1 kJ/mol)**

| isomer | ΔH relative to the lowest isomer listed (kJ/mol) |
| --- | --- |
| C=C(C)/C=C/C(=O)Cc1ccco1 | 0.0 |
| C=C(C)/C=C\C(=O)Cc1ccco1 | 26.1 |

**C8H9ClO (±0.8 kJ/mol)**

| isomer | ΔH relative to the lowest isomer listed (kJ/mol) |
| --- | --- |
| C#CC/C=C\[C@@H](C=O)CCl | 7.5 |
| C#CC/C=C/[C@@H](C=O)CCl | 0.0 |

**C11H20O2S (±1 kJ/mol)**

| isomer | ΔH relative to the lowest isomer listed (kJ/mol) |
| --- | --- |
| CS(=O)(=O)[C@H]1CC[C@@H](C2CCC2)CC1 | 5.5 |
| CS(=O)(=O)[C@H]1CC[C@H](C2CCC2)CC1 | 0.0 |

**C11H12O3 (±1 kJ/mol)**

| isomer | ΔH relative to the lowest isomer listed (kJ/mol) |
| --- | --- |
| COCC(=O)/C=C(/O)c1ccccc1 | 58.4 |
| COCC(=O)/C=C(\O)c1ccccc1 | 0.0 |